Conformers, computed (isolated molecules, atoms numbered as in the SMILES, hydrogens last, ±0.4 kJ/mol)

COC(=O)[C@H](CC(F)(F)n1nnnc1C=O)C(=O)N[C@H]1C[C@@H]1OC

conformer,shape,relative energy (kJ/mol)
1,C1-O2-C3-O4 1°; O2-C3-C5-C6 171°; C3-C5-C6-C7 161°; C5-C6-C7-F8 177°; C6-C7-N10-N11 -113°,0.0
2,C1-O2-C3-O4 1°; O2-C3-C5-C6 -120°; C3-C5-C6-C7 162°; C5-C6-C7-F8 -180°; C6-C7-N10-N11 -116°; hydrogen bond N19-H···O4 2.14 Å,12.9
3,C1-O2-C3-O4 -1°; O2-C3-C5-C6 54°; C3-C5-C6-C7 -174°; C5-C6-C7-F8 72°; C6-C7-N10-N11 -53°,24.8
4,C1-O2-C3-O4 3°; O2-C3-C5-C6 176°; C3-C5-C6-C7 153°; C5-C6-C7-F8 49°; C6-C7-N10-N11 -76°; hydrogen bond N19-H···O16 2.07 Å,26.4
5,C1-O2-C3-O4 6°; O2-C3-C5-C6 -168°; C3-C5-C6-C7 -90°; C5-C6-C7-F8 -179°; C6-C7-N10-N11 -124°,26.5

COC(=O)[C@H](C[C@H](c1ccncc1C)[Si](C)(C)C)[C@@H]1CC[C@H](Cl)C1

conformer,shape,relative energy (kJ/mol)
1,C1-O2-C3-O4 0°; O2-C3-C5-C6 -122°; C3-C5-C6-C7 63°; C5-C6-C7-C8 -168°; C6-C7-C8-C9 -44°,0.0
2,C1-O2-C3-O4 1°; O2-C3-C5-C6 -134°; C3-C5-C6-C7 -177°; C5-C6-C7-C8 -53°; C6-C7-C8-C9 -44°,1.3
3,C1-O2-C3-O4 4°; O2-C3-C5-C6 64°; C3-C5-C6-C7 57°; C5-C6-C7-C8 -82°; C6-C7-C8-C9 -51°,4.0
4,C1-O2-C3-O4 -4°; O2-C3-C5-C6 -123°; C3-C5-C6-C7 74°; C5-C6-C7-C8 -62°; C6-C7-C8-C9 122°,5.2
5,C1-O2-C3-O4 -1°; O2-C3-C5-C6 -90°; C3-C5-C6-C7 149°; C5-C6-C7-C8 -60°; C6-C7-C8-C9 -42°,7.5

COC(=O)[C@H](C[C@H](c1ccncc1C)[Si](C)(C)C)[C@@H]1CC[C@@H](Cl)C1

conformer,shape,relative energy (kJ/mol)
1,C1-O2-C3-O4 5°; O2-C3-C5-C6 71°; C3-C5-C6-C7 52°; C5-C6-C7-C8 -83°; C6-C7-C8-C9 -48°,0.0
2,C1-O2-C3-O4 5°; O2-C3-C5-C6 68°; C3-C5-C6-C7 55°; C5-C6-C7-C8 -82°; C6-C7-C8-C9 -50°,3.9
3,C1-O2-C3-O4 5°; O2-C3-C5-C6 68°; C3-C5-C6-C7 54°; C5-C6-C7-C8 -83°; C6-C7-C8-C9 -49°,10.9
4,C1-O2-C3-O4 0°; O2-C3-C5-C6 54°; C3-C5-C6-C7 54°; C5-C6-C7-C8 -167°; C6-C7-C8-C9 -45°,10.9
5,C1-O2-C3-O4 0°; O2-C3-C5-C6 -124°; C3-C5-C6-C7 180°; C5-C6-C7-C8 -48°; C6-C7-C8-C9 134°,15.1

COC(=O)[C@](C[C@H]1CNC[C@H]2CC[C@H]21)(NC=O)c1nnsn1

conformer,shape,relative energy (kJ/mol)
1,C1-O2-C3-O4 0°; O2-C3-C5-C6 121°; C3-C5-C6-C7 -63°; C5-C6-C7-C8 145°; C3-C5-N15-C16 -169°,0.0
2,C1-O2-C3-O4 -3°; O2-C3-C5-C6 -9°; C3-C5-C6-C7 169°; C5-C6-C7-C8 66°; C3-C5-N15-C16 51°; C6 on C7 equatorial; C12 on C11 axial; C13 on C14 axial,0.8
3,C1-O2-C3-O4 7°; O2-C3-C5-C6 178°; C3-C5-C6-C7 -80°; C5-C6-C7-C8 76°; C3-C5-N15-C16 35°,2.6
4,C1-O2-C3-O4 2°; O2-C3-C5-C6 -55°; C3-C5-C6-C7 -64°; C5-C6-C7-C8 76°; C3-C5-N15-C16 180°,6.6
5,C1-O2-C3-O4 -3°; O2-C3-C5-C6 -11°; C3-C5-C6-C7 173°; C5-C6-C7-C8 -69°; C3-C5-N15-C16 51°; C6 on C7 equatorial; C12 on C11 axial; C13 on C14 axial,12.3

COC(=O)[C@H](CC=O)c1ccc(C=O)nc1C#N

conformer,shape,relative energy (kJ/mol)
1,C1-O2-C3-O4 -3°; O2-C3-C5-C6 -147°; C3-C5-C6-C7 62°; C5-C6-C7-O8 -2°; C3-C5-C9-C10 34°,0.0
2,C1-O2-C3-O4 4°; O2-C3-C5-C6 156°; C3-C5-C6-C7 158°; C5-C6-C7-O8 -7°; C3-C5-C9-C10 -128°,0.3
3,C1-O2-C3-O4 -3°; O2-C3-C5-C6 -23°; C3-C5-C6-C7 163°; C5-C6-C7-O8 -9°; C3-C5-C9-C10 -125°,3.9
4,C1-O2-C3-O4 -2°; O2-C3-C5-C6 -18°; C3-C5-C6-C7 78°; C5-C6-C7-O8 17°; C3-C5-C9-C10 -124°,8.1

COC(=O)[C@H](CCCc1ncns1)c1nncnc1NN

conformer,shape,relative energy (kJ/mol)
1,C1-O2-C3-O4 1°; O2-C3-C5-C6 -123°; C3-C5-C6-C7 -169°; C5-C6-C7-C8 178°; C6-C7-C8-C9 -61°; hydrogen bond N20-H···O4 1.97 Å,0.0
2,C1-O2-C3-O4 0°; O2-C3-C5-C6 -117°; C3-C5-C6-C7 -174°; C5-C6-C7-C8 -58°; C6-C7-C8-C9 -180°; hydrogen bond N20-H···O4 1.90 Å,0.3
3,C1-O2-C3-O4 -1°; O2-C3-C5-C6 30°; C3-C5-C6-C7 169°; C5-C6-C7-C8 -175°; C6-C7-C8-C9 68°; hydrogen bond N20-H···O4 1.99 Å,5.2
4,C1-O2-C3-O4 -3°; O2-C3-C5-C6 -118°; C3-C5-C6-C7 102°; C5-C6-C7-C8 -64°; C6-C7-C8-C9 -61°; hydrogen bond N20-H···O4 1.91 Å,5.5
5,C1-O2-C3-O4 1°; O2-C3-C5-C6 -125°; C3-C5-C6-C7 173°; C5-C6-C7-C8 85°; C6-C7-C8-C9 176°; hydrogen bond N20-H···O4 1.89 Å,8.0